# Calculated conformers (gas phase, atoms numbered as in the SMILES, hydrogens last, from a machine-learned potential, ±0.1 kcal/mol)

## C[S@](=O)[C@H]1C[C@H]1/C=C\c1cccs1

conformer	shape	ΔE (kcal/mol)
1	C1-S2-C4-C5 -155°; C5-C6-C7-C8 179°; C7-C8-C9-C10 174°	0.00
2	C1-S2-C4-C5 -154°; C5-C6-C7-C8 -178°; C7-C8-C9-C10 -22°	0.84
3	C1-S2-C4-C5 -153°; C5-C6-C7-C8 179°; C7-C8-C9-C10 -19°	0.84
4	C1-S2-C4-C5 -155°; C5-C6-C7-C8 -145°; C7-C8-C9-C10 39°	2.23

## C[S@](=O)/C=C/[C@H]1C[C@H]1C(F)(F)F

conformer	shape	ΔE (kcal/mol)
1	C1-S2-C4-C5 120°; C4-C5-C6-C7 149°; C7-C8-C9-F10 26°	0.00
2	C1-S2-C4-C5 114°; C4-C5-C6-C7 19°; C7-C8-C9-F10 24°	0.66
3	C1-S2-C4-C5 119°; C4-C5-C6-C7 -118°; C7-C8-C9-F10 -90°	1.88
4	C1-S2-C4-C5 -116°; C4-C5-C6-C7 -139°; C7-C8-C9-F10 150°	3.07
5	C1-S2-C4-C5 -122°; C4-C5-C6-C7 83°; C7-C8-C9-F10 27°	3.89